**Conformers, calculated (isolated molecules, atoms numbered as in the SMILES, hydrogens last, machine-learned potential, ±0.4 kJ/mol)**

CC(=O)ON(OC(F)(F)F)C(=O)O

| conformer | shape | ΔE (kJ/mol) |
| --- | --- | --- |
| 1 | C1-C2-O4-N5 -180°; C2-O4-N5-O6 125°; O4-N5-O6-C7 -108°; N5-O6-C7-F8 61°; O4-N5-C11-O12 30° | 0.0 |
| 2 | C1-C2-O4-N5 177°; C2-O4-N5-O6 -122°; O4-N5-O6-C7 110°; N5-O6-C7-F8 60°; O4-N5-C11-O12 146° | 1.7 |
| 3 | C1-C2-O4-N5 -175°; C2-O4-N5-O6 123°; O4-N5-O6-C7 -109°; N5-O6-C7-F8 -180°; O4-N5-C11-O12 -147° | 1.7 |
| 4 | C1-C2-O4-N5 -179°; C2-O4-N5-O6 -123°; O4-N5-O6-C7 104°; N5-O6-C7-F8 180°; O4-N5-C11-O12 -38°; hydrogen bond O13-H···O6 2.00 Å | 6.4 |
| 5 | C1-C2-O4-N5 7°; C2-O4-N5-O6 129°; O4-N5-O6-C7 -110°; N5-O6-C7-F8 179°; O4-N5-C11-O12 36° | 9.2 |

17
CC(=O)ON(OC(F)(F)F)C(=O)O conformer 1, 0.0 kJ/mol
C 0.87 2.43 -1.38
C 0.84 0.97 -1.03
O 1.60 0.12 -1.34
O -0.30 0.75 -0.26
N -0.42 -0.58 0.13
O -0.53 -0.60 1.52
C 0.64 -1.08 2.06
F 1.68 -0.32 1.74
F 0.90 -2.31 1.66
F 0.47 -1.07 3.36
C -1.59 -1.14 -0.48
O -2.00 -0.76 -1.53
O -2.02 -2.17 0.24
H 1.77 2.63 -1.95
H -0.01 2.68 -1.96
H 0.86 3.02 -0.47
H -2.73 -2.57 -0.28

17
CC(=O)ON(OC(F)(F)F)C(=O)O conformer 2, 1.7 kJ/mol
C 2.67 0.02 0.86
C 1.19 -0.14 0.95
O 0.55 -0.62 1.83
O 0.63 0.39 -0.21
N -0.76 0.23 -0.25
O -1.05 -0.50 -1.40
C -1.48 -1.76 -1.05
F -2.56 -1.72 -0.29
F -0.54 -2.43 -0.40
F -1.75 -2.37 -2.18
C -1.42 1.49 -0.33
O -2.44 1.66 -0.93
O -0.79 2.37 0.45
H 3.04 -0.48 -0.03
H 2.92 1.08 0.78
H 3.13 -0.40 1.75
H -1.35 3.16 0.46

17
CC(=O)ON(OC(F)(F)F)C(=O)O conformer 3, 1.7 kJ/mol
C 1.80 -2.06 0.59
C 1.32 -0.66 0.38
O 1.97 0.33 0.25
O -0.07 -0.68 0.36
N -0.61 0.57 0.05
O -1.42 0.40 -1.08
C -0.81 1.00 -2.16
F -1.62 0.80 -3.17
F -0.63 2.29 -1.97
F 0.37 0.45 -2.42
C -1.42 1.07 1.11
O -2.39 1.74 0.95
O -0.86 0.75 2.28
H 2.86 -2.04 0.83
H 1.24 -2.54 1.38
H 1.64 -2.63 -0.33
H -1.37 1.21 2.96

17
CC(=O)ON(OC(F)(F)F)C(=O)O conformer 4, 6.4 kJ/mol
C 2.30 1.76 -0.14
C 0.96 1.23 -0.52
O 0.11 1.75 -1.17
O 0.85 -0.05 0.03
N -0.37 -0.65 -0.29
O -0.98 -0.99 0.94
C -1.99 -0.09 1.21
F -2.51 -0.47 2.35
F -2.92 -0.10 0.27
F -1.52 1.14 1.33
C -0.10 -1.85 -1.06
O 0.78 -1.88 -1.85
O -0.98 -2.83 -0.86
H 2.39 1.80 0.94
H 2.42 2.76 -0.56
H 3.08 1.10 -0.52
H -1.53 -2.62 -0.10

CC(C)(C)N(C#N)C(=O)O

| conformer | shape | ΔE (kJ/mol) |
| --- | --- | --- |
| 1 | C1-C2-N5-C6 119°; C2-N5-C8-O9 0°; N5-C8-O10-H20 180° | 0.0 |
| 2 | C1-C2-N5-C6 0°; C2-N5-C8-O9 179°; N5-C8-O10-H20 180° | 11.4 |

CC(C)(C)N(C(=O)O)C(F)F

| conformer | shape | ΔE (kJ/mol) |
| --- | --- | --- |
| 1 | C1-C2-N5-C6 66°; C2-N5-C6-O7 0°; N5-C6-O8-H21 180°; C2-N5-C9-F10 -65° | 0.0 |
| 2 | C1-C2-N5-C6 -60°; C2-N5-C6-O7 1°; N5-C6-O8-H21 -180°; C2-N5-C9-F10 -60° | 0.4 |
| 3 | C1-C2-N5-C6 175°; C2-N5-C6-O7 178°; N5-C6-O8-H21 -179°; C2-N5-C9-F10 -54° | 3.5 |
| 4 | C1-C2-N5-C6 179°; C2-N5-C6-O7 0°; N5-C6-O8-H21 -180°; C2-N5-C9-F10 -119° | 12.7 |
| 5 | C1-C2-N5-C6 172°; C2-N5-C6-O7 -165°; N5-C6-O8-H21 -180°; C2-N5-C9-F10 -138° | 24.6 |